Effects of one substituent (calculated, gas phase, 298.15 K, from a machine-learned potential, ±3 kJ/mol)

**Bond dissociation enthalpy**

substituent	molecule	product	bond dissociation enthalpy (kJ/mol)
methyl	CCC(C)S(C)(=O)=O	[CH2]C(CC)S(C)(=O)=O + [H]	420.6
cyclopropyl	CC(CC1CC1)S(C)(=O)=O	[CH2]C(CC1CC1)S(C)(=O)=O + [H]	420.9
ethynyl	C#CCC(C)S(C)(=O)=O	C#CCC([CH2])S(C)(=O)=O + [H]	422.3
methoxy	COCC(C)S(C)(=O)=O	[CH2]C(COC)S(C)(=O)=O + [H]	422.4
H	CC(C)S(C)(=O)=O	[CH2]C(C)S(C)(=O)=O + [H]	422.6
cyano	CC(CC#N)S(C)(=O)=O	[CH2]C(CC#N)S(C)(=O)=O + [H]	422.9
mercapto	CC(CS)S(C)(=O)=O	[CH2]C(CS)S(C)(=O)=O + [H]	423.3
fluoro	CC(CF)S(C)(=O)=O	[CH2]C(CF)S(C)(=O)=O + [H]	423.3
carbamoyl	CC(CC(N)=O)S(C)(=O)=O	[CH2]C(CC(N)=O)S(C)(=O)=O + [H]	423.4
bromo	CC(CBr)S(C)(=O)=O	[CH2]C(CBr)S(C)(=O)=O + [H]	423.6
formyl	CC(CC=O)S(C)(=O)=O	[CH2]C(CC=O)S(C)(=O)=O + [H]	423.9
trifluoromethyl	CC(CC(F)(F)F)S(C)(=O)=O	[CH2]C(CC(F)(F)F)S(C)(=O)=O + [H]	424.3
methoxycarbonyl	COC(=O)CC(C)S(C)(=O)=O	[CH2]C(CC(=O)OC)S(C)(=O)=O + [H]	424.3
carboxy	CC(CC(=O)O)S(C)(=O)=O	[CH2]C(CC(=O)O)S(C)(=O)=O + [H]	424.3
acetamido	CC(=O)NCC(C)S(C)(=O)=O	[CH2]C(CNC(C)=O)S(C)(=O)=O + [H]	424.9
methylthio	CSCC(C)S(C)(=O)=O	[CH2]C(CSC)S(C)(=O)=O + [H]	425.0
phenyl	CC(Cc1ccccc1)S(C)(=O)=O	[CH2]C(Cc1ccccc1)S(C)(=O)=O + [H]	425.4
benzyl	CC(CCc1ccccc1)S(C)(=O)=O	[CH2]C(CCc1ccccc1)S(C)(=O)=O + [H]	425.6
acetyl	CC(=O)CC(C)S(C)(=O)=O	[CH2]C(CC(C)=O)S(C)(=O)=O + [H]	426.4
dimethylamino	CC(CN(C)C)S(C)(=O)=O	[CH2]C(CN(C)C)S(C)(=O)=O + [H]	426.7

**Hydrolysis of the C(=O)-N bond with O**

substituent	molecule	product	reaction enthalpy (kJ/mol)
nitro	O=C(NC(F)[N+](=O)[O-])c1ccccc1	NC(F)[N+](=O)[O-] + O=C(O)c1ccccc1	-4.8
fluoro	O=C(NC(F)F)c1ccccc1	NC(F)F + O=C(O)c1ccccc1	-3.9
hydroxymethyl	O=C(NC(F)CO)c1ccccc1	NC(F)CO + O=C(O)c1ccccc1	-3.2
trifluoromethyl	O=C(NC(F)C(F)(F)F)c1ccccc1	NC(F)C(F)(F)F + O=C(O)c1ccccc1	-2.1
mercapto	O=C(NC(F)S)c1ccccc1	NC(F)S + O=C(O)c1ccccc1	-0.8
H	O=C(NCF)c1ccccc1	NCF + O=C(O)c1ccccc1	-0.5
bromo	O=C(NC(F)Br)c1ccccc1	NC(F)Br + O=C(O)c1ccccc1	-0.5
ethynyl	C#CC(F)NC(=O)c1ccccc1	C#CC(N)F + O=C(O)c1ccccc1	1.0
carboxy	O=C(NC(F)C(=O)O)c1ccccc1	NC(F)C(=O)O + O=C(O)c1ccccc1	1.5
methylthio	CSC(F)NC(=O)c1ccccc1	CSC(N)F + O=C(O)c1ccccc1	1.6
ethyl	CCC(F)NC(=O)c1ccccc1	CCC(N)F + O=C(O)c1ccccc1	1.8
phenyl	O=C(NC(F)c1ccccc1)c1ccccc1	NC(F)c1ccccc1 + O=C(O)c1ccccc1	2.3
cyclopropyl	O=C(NC(F)C1CC1)c1ccccc1	NC(F)C1CC1 + O=C(O)c1ccccc1	2.6
isopropyl	CC(C)C(F)NC(=O)c1ccccc1	CC(C)C(N)F + O=C(O)c1ccccc1	2.7
tert-butyl	CC(C)(C)C(F)NC(=O)c1ccccc1	CC(C)(C)C(N)F + O=C(O)c1ccccc1	4.1
benzyl	O=C(NC(F)Cc1ccccc1)c1ccccc1	NC(F)Cc1ccccc1 + O=C(O)c1ccccc1	5.6
hydroxy	O=C(NC(O)F)c1ccccc1	NC(O)F + O=C(O)c1ccccc1	6.1
formyl	O=CC(F)NC(=O)c1ccccc1	NC(F)C=O + O=C(O)c1ccccc1	7.1
aminomethyl	NCC(F)NC(=O)c1ccccc1	NCC(N)F + O=C(O)c1ccccc1	7.4
acetyl	CC(=O)C(F)NC(=O)c1ccccc1	CC(=O)C(N)F + O=C(O)c1ccccc1	11.5

**Loss of hydrogen from the alcohol**

substituent	molecule	product	reaction enthalpy (kJ/mol)
phenoxy	CC(=O)CC(O)Oc1ccccc1	CC(=O)CC(=O)Oc1ccccc1 + [H][H]	38.7
2-thienyl	CC(=O)CC(O)c1cccs1	CC(=O)CC(=O)c1cccs1 + [H][H]	55.1
cyclopropyl	CC(=O)CC(O)C1CC1	CC(=O)CC(=O)C1CC1 + [H][H]	60.1
4-methylphenyl	CC(=O)CC(O)c1ccc(C)cc1	CC(=O)CC(=O)c1ccc(C)cc1 + [H][H]	60.9
4-fluorophenyl	CC(=O)CC(O)c1ccc(F)cc1	CC(=O)CC(=O)c1ccc(F)cc1 + [H][H]	62.4
bromo	CC(=O)CC(O)Br	CC(=O)CC(=O)Br + [H][H]	68.9
tert-butyl	CC(=O)CC(O)C(C)(C)C	CC(=O)CC(=O)C(C)(C)C + [H][H]	71.6
propynyl	CC#CC(O)CC(C)=O	CC#CC(=O)CC(C)=O + [H][H]	72.1
2-oxopropyl	CC(=O)CC(O)CC(C)=O	CC(=O)CC(=O)CC(C)=O + [H][H]	74.9
allyl	C=CCC(O)CC(C)=O	C=CCC(=O)CC(C)=O + [H][H]	75.1
carboxymethyl	CC(=O)CC(O)CC(=O)O	CC(=O)CC(=O)CC(=O)O + [H][H]	78.1
ethynyl	C#CC(O)CC(C)=O	C#CC(=O)CC(C)=O + [H][H]	78.9
fluoromethyl	CC(=O)CC(O)CF	CC(=O)CC(=O)CF + [H][H]	79.0
cyanomethyl	CC(=O)CC(O)CC#N	CC(=O)CC(=O)CC#N + [H][H]	81.6
chloromethyl	CC(=O)CC(O)CCl	CC(=O)CC(=O)CCl + [H][H]	82.7
silyl	CC(=O)CC(O)[SiH3]	CC(=O)CC(=O)[SiH3] + [H][H]	84.3
H	CC(=O)CCO	CC(=O)CC=O + [H][H]	88.5
carboxy	CC(=O)CC(O)C(=O)O	CC(=O)CC(=O)C(=O)O + [H][H]	92.7
methylsulfonyl	CC(=O)CC(O)S(C)(=O)=O	CC(=O)CC(=O)S(C)(=O)=O + [H][H]	105.3
trifluoromethyl	CC(=O)CC(O)C(F)(F)F	CC(=O)CC(=O)C(F)(F)F + [H][H]	110.7